# Bond dissociation enthalpy by substituent, calculated (isolated molecules, 298.15 K, from a machine-learned potential, ±2 kJ/mol)

| substituent | molecule | product | bond dissociation enthalpy (kJ/mol) |
| --- | --- | --- | --- |
| hydroxy | COCCC(=O)CO | COCCC(=O)[CH]O + [H] | 339 |
| propynyl | CC#CCC(=O)CCOC | CC#C[CH]C(=O)CCOC + [H] | 353 |
| 4-methylphenyl | COCCC(=O)Cc1ccc(C)cc1 | COCCC(=O)[CH]c1ccc(C)cc1 + [H] | 353 |
| 4-(trifluoromethyl)phenyl | COCCC(=O)Cc1ccc(C(F)(F)F)cc1 | COCCC(=O)[CH]c1ccc(C(F)(F)F)cc1 + [H] | 354 |
| oxiranyl | COCCC(=O)CC1CO1 | COCCC(=O)[CH]C1CO1 + [H] | 381 |
| methyl | CCC(=O)CCOC | C[CH]C(=O)CCOC + [H] | 382 |
| hydroxymethyl | COCCC(=O)CCO | COCCC(=O)[CH]CO + [H] | 392 |
| H | COCCC(C)=O | [CH2]C(=O)CCOC + [H] | 403 |

| substituent | molecule | product | bond dissociation enthalpy (kJ/mol) |
| --- | --- | --- | --- |
| H | CCCB(O)O | [CH2]C + [CH2]B(O)O | 348 |
| formyl | O=CCCCB(O)O | [CH2]CC=O + [CH2]B(O)O | 359 |
| cyano | N#CCCCB(O)O | [CH2]CC#N + [CH2]B(O)O | 361 |
| trifluoromethoxy | OB(O)CCCOC(F)(F)F | [CH2]B(O)O + [CH2]COC(F)(F)F | 361 |
| hydroxy | OCCCB(O)O | [CH2]CO + [CH2]B(O)O | 366 |
| carbamoyl | NC(=O)CCCB(O)O | [CH2]CC(N)=O + [CH2]B(O)O | 372 |
| acetamido | CC(=O)NCCCB(O)O | [CH2]CNC(C)=O + [CH2]B(O)O | 377 |

| substituent | molecule | product | bond dissociation enthalpy (kJ/mol) |
| --- | --- | --- | --- |
| cyclopropyl | CC(=O)Oc1cccc(NC(=O)CC2CC2)c1 | CC(=O)Oc1cccc([NH])c1 + O=[C]CC1CC1 | 354 |
| trifluoromethyl | CC(=O)Oc1cccc(NC(=O)CC(F)(F)F)c1 | CC(=O)Oc1cccc([NH])c1 + O=[C]CC(F)(F)F | 355 |
| acetoxy | CC(=O)OCC(=O)Nc1cccc(OC(C)=O)c1 | CC(=O)OC[C]=O + CC(=O)Oc1cccc([NH])c1 | 356 |
| amino | CC(=O)Oc1cccc(NC(=O)CN)c1 | CC(=O)Oc1cccc([NH])c1 + NC[C]=O | 358 |
| dimethylamino | CC(=O)Oc1cccc(NC(=O)CN(C)C)c1 | CC(=O)Oc1cccc([NH])c1 + CN(C)C[C]=O | 360 |
| methoxy | COCC(=O)Nc1cccc(OC(C)=O)c1 | COC[C]=O + CC(=O)Oc1cccc([NH])c1 | 363 |
| cyano | CC(=O)Oc1cccc(NC(=O)CC#N)c1 | CC(=O)Oc1cccc([NH])c1 + N#CC[C]=O | 366 |
| methylsulfonyl | CC(=O)Oc1cccc(NC(=O)CS(C)(=O)=O)c1 | CC(=O)Oc1cccc([NH])c1 + CS(=O)(=O)C[C]=O | 373 |